Reaction enthalpies from bond strengths, calculated (gas phase, 298.15 K, bond dissociation enthalpies in kcal/mol, ±0.6 kcal/mol):

NCCc1ccc(C(F)(F)F)cc1 + ammonia (N) → NCN + Cc1ccc(C(F)(F)F)cc1; broken C-C in NCCc1ccc(C(F)(F)F)cc1 71.1, N-H in ammonia (N) 107.2; formed C-N in NCN 81.9, C-H in Cc1ccc(C(F)(F)F)cc1 89.8; ΔH 178.3 - 171.7 = 6.6 kcal/mol